# Conformers, computed (isolated molecules, atoms numbered as in the SMILES, hydrogens last, machine-learned potential, ±0.4 kJ/mol)

## C#CC[C@H]1O[C@@H]1c1ccc(C(F)(F)F)cc1

conformer: shape | energy above the lowest (kJ/mol)
- 1: C2-C3-C4-O5 -163°; O5-C6-C7-C8 165°; C9-C10-C11-F12 -25° | 0.0
- 2: C2-C3-C4-O5 -162°; O5-C6-C7-C8 165°; C9-C10-C11-F12 -56° | 0.1
- 3: C2-C3-C4-O5 80°; O5-C6-C7-C8 -20°; C9-C10-C11-F12 -180° | 3.0
- 4: C2-C3-C4-O5 80°; O5-C6-C7-C8 163°; C9-C10-C11-F12 -57° | 3.1

## C#CC[C@H]1O[C@H]1c1cccs1

- 1: C2-C3-C4-O5 -167°; O5-C6-C7-C8 -4° | 0.0
- 2: C2-C3-C4-O5 -168°; O5-C6-C7-C8 178° | 0.7
- 3: C2-C3-C4-O5 77°; O5-C6-C7-C8 -4° | 2.7
- 4: C2-C3-C4-O5 80°; O5-C6-C7-C8 180° | 3.7

## C#CC[C@H]1O[C@@H]1c1cccs1

- 1: C2-C3-C4-O5 -164°; O5-C6-C7-C8 -11° | 0.0
- 2: C2-C3-C4-O5 79°; O5-C6-C7-C8 -12° | 2.6
- 3: C2-C3-C4-O5 -165°; O5-C6-C7-C8 -96° | 3.5
- 4: C2-C3-C4-O5 81°; O5-C6-C7-C8 -135° | 9.4

## C1CC([C@H]2O[C@@H]2C2CCC2)C1

- 1: C2-C3-C4-O5 65°; O5-C6-C7-C8 -40° | 0.0
- 2: C2-C3-C4-O5 64°; O5-C6-C7-C8 89° | 3.4
- 3: C2-C3-C4-O5 -28°; O5-C6-C7-C8 64° | 4.6
- 4: C2-C3-C4-O5 -152°; O5-C6-C7-C8 -39° | 6.2
- 5: C2-C3-C4-O5 86°; O5-C6-C7-C8 -169° | 6.5